Calculated bonds broken and formed (gas phase, 298.15 K, bond dissociation enthalpies in kJ/mol, machine-learned potential, ±1.9 kJ/mol):

CCCCOOC + O -> COOCCO + CC; broken C-C in CCCCOOC 375.3, O-H in O 496.4; formed C-O in COOCCO 402.9, C-H in CC 422.8; ΔH 871.7 - 825.7 = 46.0 kJ/mol